## Conformers of C=C[C@@H](C[C@H](C=C)OC(F)(F)F)NC(C)=O (calculated, gas phase, atoms numbered as in the SMILES, hydrogens last, from a machine-learned potential, ±0.4 kJ/mol)

conformer: shape, ΔE (kJ/mol)
1: C1-C2-C3-C4 -11°; C2-C3-C4-C5 -71°; C3-C4-C5-C6 -63°; C4-C5-C6-C7 123°; C4-C5-O8-C9 -122°, 0.0
2: C1-C2-C3-C4 119°; C2-C3-C4-C5 -67°; C3-C4-C5-C6 -62°; C4-C5-C6-C7 125°; C4-C5-O8-C9 -135°, 0.4
3: C1-C2-C3-C4 -5°; C2-C3-C4-C5 -171°; C3-C4-C5-C6 -173°; C4-C5-C6-C7 117°; C4-C5-O8-C9 -172°, 2.0
4: C1-C2-C3-C4 129°; C2-C3-C4-C5 -61°; C3-C4-C5-C6 -64°; C4-C5-C6-C7 119°; C4-C5-O8-C9 -137°, 2.3
5: C1-C2-C3-C4 114°; C2-C3-C4-C5 -179°; C3-C4-C5-C6 -84°; C4-C5-C6-C7 130°; C4-C5-O8-C9 -114°, 5.0